Isomers, computed (isolated molecules, 298.15 K):

**C5H8F3NO2 (±0.2 kcal/mol)**

isomer: relative enthalpy (kcal/mol)
CO/C(C)=N/COC(F)(F)F: 0.0
CO/C(C)=N\COC(F)(F)F: 3.6

**C12H21BrN6O3S (±1 kcal/mol)**

CO[C@@H]1O[C@@H](C(C)(C)C)[C@H](N)C[C@]1(Br)NC(=O)Nc1nnsn1: 7.0
C[C@@H]1C[C@@H](C)N(C(=O)Nc2[nH]nc(N(C)C)c2Br)[C@H]1S(N)(=O)=O: 0.0